Computed conformers (isolated molecules, atoms numbered as in the SMILES, hydrogens last, machine-learned potential, ±0.1 kcal/mol)

C=CO[C@@H](/C=C\Br)Cc1ccccc1:

conformer: shape | ΔE (kcal/mol)
1: C1-C2-O3-C4 0°; C2-O3-C4-C5 75°; O3-C4-C5-C6 -141°; O3-C4-C8-C9 172°; C4-C8-C9-C10 -82° | 0.00
2: C1-C2-O3-C4 -2°; C2-O3-C4-C5 75°; O3-C4-C5-C6 -153°; O3-C4-C8-C9 66°; C4-C8-C9-C10 85° | 0.21
3: C1-C2-O3-C4 1°; C2-O3-C4-C5 73°; O3-C4-C5-C6 -147°; O3-C4-C8-C9 -68°; C4-C8-C9-C10 81° | 0.42
4: C1-C2-O3-C4 0°; C2-O3-C4-C5 159°; O3-C4-C5-C6 -153°; O3-C4-C8-C9 -64°; C4-C8-C9-C10 -96° | 1.37

C=C[C@@H]1N[C@@H]1CF:

1: C1-C2-C3-N4 -10°; N4-C5-C6-F7 -159° | 0.00
2: C1-C2-C3-N4 122°; N4-C5-C6-F7 -160° | 1.70
3: C1-C2-C3-N4 -15°; N4-C5-C6-F7 -160° | 1.99
4: C1-C2-C3-N4 -151°; N4-C5-C6-F7 -42° | 2.94
5: C1-C2-C3-N4 120°; N4-C5-C6-F7 -162° | 3.41

C=C[C@@H]1N[C@H]1CF:

1: C1-C2-C3-N4 -149°; N4-C5-C6-F7 -77° | 0.00
2: C1-C2-C3-N4 -12°; N4-C5-C6-F7 155° | 0.03
3: C1-C2-C3-N4 -6°; N4-C5-C6-F7 -77° | 0.34
4: C1-C2-C3-N4 -12°; N4-C5-C6-F7 -87° | 0.46
5: C1-C2-C3-N4 100°; N4-C5-C6-F7 159° | 0.71

C[P@@]([C@@H](N)NO)[C@@]1(CN)c2c[nH]nc2[C@H](O)[C@]1(NN)[N+](=O)[O-]:

1: C1-P2-C3-N4 166°; P2-C3-N4-H27 -172°; P2-C3-N5-O6 -79°; C3-N5-O6-H30 112°; C1-P2-C7-C8 -77°; hydrogen bond O16-H···O22 2.17 Å; hydrogen bond N18-H···N4 2.15 Å | 0.00
2: C1-P2-C3-N4 -167°; P2-C3-N4-H27 32°; P2-C3-N5-O6 99°; C3-N5-O6-H30 -129°; C1-P2-C7-C8 -173°; hydrogen bond N4-H···N9 2.27 Å | 0.32
3: C1-P2-C3-N4 -143°; P2-C3-N4-H27 -32°; P2-C3-N5-O6 70°; C3-N5-O6-H30 124°; C1-P2-C7-C8 -174° | 2.86
4: C1-P2-C3-N4 -57°; P2-C3-N4-H27 -50°; P2-C3-N5-O6 -68°; C3-N5-O6-H30 100°; C1-P2-C7-C8 83° | 3.39
5: C1-P2-C3-N4 174°; P2-C3-N4-H27 -56°; P2-C3-N5-O6 177°; C3-N5-O6-H30 -124°; C1-P2-C7-C8 -71°; hydrogen bond N9-H···O22 2.27 Å; hydrogen bond O16-H···O21 2.05 Å | 5.43

C[Si](C)(C)C[C@@H](F)S(C)(=O)=O:

1: C1-Si2-C5-C6 86°; Si2-C5-C6-F7 174°; C5-C6-S8-C9 -164° | 0.00
2: C1-Si2-C5-C6 -76°; Si2-C5-C6-F7 54°; C5-C6-S8-C9 -173° | 0.22
3: C1-Si2-C5-C6 168°; Si2-C5-C6-F7 63°; C5-C6-S8-C9 -64° | 1.42

NC(=O)c1ccc(Cc2ccccc2)nc1:

1: H17-N1-C2-O3 9°; N1-C2-C4-C5 165°; C6-C7-C8-C9 -86°; C7-C8-C9-C10 104° | 0.00
2: H17-N1-C2-O3 -160°; N1-C2-C4-C5 -163°; C6-C7-C8-C9 95°; C7-C8-C9-C10 -101° | 0.03
3: H17-N1-C2-O3 8°; N1-C2-C4-C5 165°; C6-C7-C8-C9 88°; C7-C8-C9-C10 67° | 0.04
4: H17-N1-C2-O3 161°; N1-C2-C4-C5 165°; C6-C7-C8-C9 -70°; C7-C8-C9-C10 -66° | 0.09
5: H17-N1-C2-O3 161°; N1-C2-C4-C5 163°; C6-C7-C8-C9 66°; C7-C8-C9-C10 -114° | 0.13